**Computed electron affinities of radicals (gas phase, 298.15 K, machine-learned potential, ±2 kJ/mol)**

| radical | anion | electron affinity (kJ/mol) |
| --- | --- | --- |
| CC(C)C[N]CC(C)C | CC(C)C[N-]CC(C)C | 87.2 |
| CC(C)CN[CH]C(N)=O | CC(C)CN[CH-]C(N)=O | 96.3 |
| CC(C)CN[CH]C(=O)O | CC(C)CN[CH-]C(=O)O | 104.3 |
| CC(C)C[N]CCO | CC(C)C[N-]CCO | 125.0 |
| CC(C)C[N]CC(N)=O | CC(C)C[N-]CC(N)=O | 137.8 |
| CC(C)CNCC[O] | CC(C)CNCC[O-] | 196.4 |
| CC(C)CNCC([NH])=O | CC(C)CNCC([NH-])=O | 293.0 |